Conformers of N#C/N=C/C=C\c1ccc(F)cc1, calculated (isolated molecules, atoms numbered as in the SMILES, hydrogens last, machine-learned potential, ±0.4 kJ/mol)

conformer: shape | energy above the lowest (kJ/mol)
1: N3-C4-C5-C6 -180°; C5-C6-C7-C8 -89° | 0.0
2: N3-C4-C5-C6 6°; C5-C6-C7-C8 -12° | 8.8